## Calculated proton affinities (gas phase, 298.15 K, ±0.5 kcal/mol)

### OCc1cc(O)ccc1Br

ion formed: atom, proton affinity (kcal/mol)
- Oc1ccc(Br)c(C[OH2+])c1: O, 194.2
- OCc1cc([OH2+])ccc1Br: O, 178.5

### CCc1ccc(C(=O)O)cc1

- CCc1ccc(C(O)=[OH+])cc1: O, 200.7

### CC(C)CN(C)C(=O)CC1CO1

- CC(C)CN(C)C(=[OH+])CC1CO1: O, 226.5

### O=C(OC1CNC2CCCCC21)c1cccnn1

- O=C(OC1C[NH2+]C2CCCCC21)c1cccnn1: N, 232.4
- O=C(OC1CNC2CCCCC21)c1cccn[nH+]1: N, 223.5
- O=C(OC1CNC2CCCCC21)c1ccc[nH+]n1: N, 219.0
- O=C([OH+]C1CNC2CCCCC21)c1cccnn1: O, 197.5

### COc1cccnc1N

- COc1ccc[nH+]c1N: N, 230.7
- COc1cccnc1[NH3+]: N, 213.5

### CSCC#CCc1ccccc1

- C[SH+]CC#CCc1ccccc1: S, 205.2